## Electron affinities of radicals (computed, isolated molecules, 298.15 K, from a machine-learned potential, ±0.02 eV)

radical	anion	electron affinity (eV)
C1CC2[N]NCC2CN1	C1CC2[N-]NCC2CN1	0.232
C1CC2NNCC2C[N]1	C1CC2NNCC2C[N-]1	1.100
[O]c1[nH]ccc1CO	[O-]c1[nH]ccc1CO	1.728
CB[NH]	CB[NH-]	2.080
OCC1=C(O)[N]C=C1	OCc1cc[n-]c1O	2.094
COCN=CC[S]	COCN=CC[S-]	2.378